**Reaction thermochemistry (computed, isolated molecules, 298.15 K, ±4 kJ/mol)**

reaction,type,reaction enthalpy (kJ/mol),Gibbs energy of reaction (kJ/mol)
COC(=O)CNS(=O)(=O)c1cccc(C=O)c1 + C#N ⇌ COC(=O)CNS(=O)(=O)c1cccc(C(O)C#N)c1,addition of hydrogen cyanide to the carbonyl group,-39,8
COC(=O)CNS(=O)(=O)c1cccc(C=O)c1 + [H][H] ⇌ COC(=O)CNS(=O)(=O)c1cccc(CO)c1,hydrogenation of the C=O bond,-65,-28
COC(=O)CNS(=O)(=O)c1cccc(C=O)c1 + ClCl ⇌ O=Cc1cccc(S(=O)(=O)NCC(=O)OCCl)c1 + Cl,chlorination of a saturated carbon,-106,-104
COC(=O)CNS(=O)(=O)c1cccc(C=O)c1 + ClCl ⇌ COC(=O)CNS(=O)(=O)c1cc(C=O)ccc1Cl + Cl,chlorination of the aromatic ring,-106,-104
COC(=O)CNS(=O)(=O)c1cccc(C=O)c1 + CO ⇌ COC(=O)CNS(=O)(=O)c1cccc(C(O)OC)c1,addition of methanol to the carbonyl group,-34,20
COC(=O)CNS(=O)(=O)c1cccc(C=O)c1 + O[N+](=O)[O-] ⇌ COC(=O)CNS(=O)(=O)c1cc(C=O)cc([N+](=O)[O-])c1 + O,nitration of the aromatic ring with nitric acid,-114,-107
COC(=O)CNS(=O)(=O)c1cccc(C=O)c1 + O ⇌ COC(=O)CNS(=O)(=O)c1cccc(C(O)O)c1,hydration of the carbonyl group,-12,34
COC(=O)CNS(=O)(=O)c1cccc(C=O)c1 + C ⇌ CNS(=O)(=O)c1cccc(C=O)c1 + COC(C)=O,exchange of groups with methane,18,2
COC(=O)CNS(=O)(=O)c1cccc(CN)c1 + O[N+](=O)[O-] ⇌ COC(=O)CNS(=O)(=O)c1cc(CN)ccc1[N+](=O)[O-] + O,nitration of the aromatic ring with nitric acid,-99,-91
COC(=O)CNS(=O)(=O)c1cccc(CN)c1 + C ⇌ CCNS(=O)(=O)c1cccc(CN)c1 + COC=O,exchange of groups with methane,36,24
COC(=O)CNS(=O)(=O)c1cccc(CN)c1 + ClCl ⇌ COC(=O)CNS(=O)(=O)c1cc(Cl)cc(CN)c1 + Cl,chlorination of the aromatic ring,-113,-111
COC(=O)CNS(=O)(=O)c1cccc(CN)c1 + C ⇌ CN + COC(=O)CNS(=O)(=O)c1cccc(C)c1,exchange of groups with methane,15,5
COC(=O)CNS(=O)(=O)c1cccc(CN)c1 + O[N+](=O)[O-] ⇌ COC(=O)CNS(=O)(=O)c1cccc(CN)c1[N+](=O)[O-] + O,nitration of the aromatic ring with nitric acid,-97,-88
COC(=O)CNS(=O)(=O)c1cccc(CN)c1 + ClCl ⇌ NCc1cccc(S(=O)(=O)NCC(=O)OCCl)c1 + Cl,chlorination of a saturated carbon,-117,-111
COC(=O)CNS(=O)(=O)c1cccc(CN)c1 + ClCl ⇌ COC(=O)CNS(=O)(=O)c1cc(CN)ccc1Cl + Cl,chlorination of the aromatic ring,-113,-107
COC(=O)CNS(=O)(=O)c1cccc(CN)c1 + ClCl ⇌ COC(=O)CNS(=O)(=O)c1cccc(C(N)Cl)c1 + Cl,chlorination of a saturated carbon,-138,-133